**Reaction thermochemistry (calculated, gas phase, 298.15 K, machine-learned potential, ±0.7 kcal/mol)**

reaction: type; ΔH (kcal/mol)
c1ccc(CCCCCCc2ccccc2)cc1 + ClCl -> ClC(CCCCCc1ccccc1)c1ccccc1 + Cl: chlorination of a saturated carbon; -30.3
CN(C)c1ccc(C#N)nc1 + O[N+](=O)[O-] -> CN(C)c1ccc(C#N)nc1[N+](=O)[O-] + O: nitration of the aromatic ring with nitric acid; -22.8
COC(C)CS + ClCl -> COC(C)C(S)Cl + Cl: chlorination of a saturated carbon; -27.1
CC(=O)C1CNCNC1 + C -> CC + O=CC1CNCNC1: exchange of groups with methane; 11.0
CCOc1cocn1 + O[N+](=O)[O-] -> CCOc1ncoc1[N+](=O)[O-] + O: nitration of the aromatic ring with nitric acid; -23.6
Fc1ccc(-c2ccco2)cc1 + O[N+](=O)[O-] -> O=[N+]([O-])c1ccc(-c2ccc(F)cc2)o1 + O: nitration of the aromatic ring with nitric acid; -25.9